# Calculated electron affinities of radicals (gas phase, 298.15 K, ±0.4 kcal/mol)

radical: anion | electron affinity (kcal/mol)
- C=CN(C)C[NH]: C=CN(C)C[NH-] | 31.1
- C=CN(C)C[O]: C=CN(C)C[O-] | 53.8